**Computed enthalpies of homolysis (gas phase, 298.15 K, some bonds left out, ±0.02 eV)**

**CC(C)(C)CC(=O)c1cccc(N)c1**

bond	radicals formed	enthalpy of homolysis (eV)
C-C	tert-butyl radical (C[C](C)C) + [CH2]C(=O)c1cccc(N)c1	3.484
C-C	[CH2]C(C)(C)C + Nc1cccc([C]=O)c1	3.628
C-C	methyl radical ([CH3]) + C[C](C)CC(=O)c1cccc(N)c1	3.731
N-H	CC(C)(C)CC(=O)c1cccc([NH])c1 + hydrogen atom ([H])	3.971
C-H	CC(C)(C)[CH]C(=O)c1cccc(N)c1 + hydrogen atom ([H])	4.009
C-C	CC(C)(C)C[C]=O + Nc1c[c]ccc1	4.199
C-H	[CH2]C(C)(C)CC(=O)c1cccc(N)c1 + hydrogen atom ([H])	4.451
C-N	CC(C)(C)CC(=O)c1c[c]ccc1 + amino radical ([NH2])	4.532
C-H	CC(C)(C)CC(=O)c1[c]ccc(N)c1 + hydrogen atom ([H])	4.873
C-H	CC(C)(C)CC(=O)c1[c]c(N)ccc1 + hydrogen atom ([H])	4.876
C-H	CC(C)(C)CC(=O)c1c[c]cc(N)c1 + hydrogen atom ([H])	4.883
C-H	CC(C)(C)CC(=O)c1cc[c]c(N)c1 + hydrogen atom ([H])	4.912

**CC(=O)NCN=CCBr**

bond	radicals formed	enthalpy of homolysis (eV)
C-Br	[CH2]C=NCNC(C)=O + bromine atom ([Br])	2.571
C-N	[CH2]NC(C)=O + [N]=CCBr	3.131
C-H	CC(=O)N[CH]N=CCBr + hydrogen atom ([H])	3.381
C-N	CC([NH])=O + [CH2]N=CCBr	3.672
C-C	methyl radical ([CH3]) + O=[C]NCN=CCBr	3.864
C-H	CC(=O)NCN=C[CH]Br + hydrogen atom ([H])	3.864
C-C	[CH]=NCNC(C)=O + [CH2]Br	3.973
C-N	acetyl radical (C[C]=O) + [NH]CN=CCBr	4.200
C-H	[CH2]C(=O)NCN=CCBr + hydrogen atom ([H])	4.269
C-H	CC(=O)NCN=[C]CBr + hydrogen atom ([H])	4.360
N-H	CC(=O)[N]CN=CCBr + hydrogen atom ([H])	4.733

**O=CCCC(Cl)CC(=O)O**

bond	radicals formed	enthalpy of homolysis (eV)
C-C	[CH2]C=O + [CH2]C(Cl)CC(=O)O	3.625
C-C	O=CCC[CH]Cl + [CH2]C(=O)O	3.644
C-Cl	O=CCC[CH]CC(=O)O + chlorine atom ([Cl])	3.646
C-C	formyl radical ([CH]=O) + [CH2]CC(Cl)CC(=O)O	3.655
C-C	[CH2]CC=O + O=C(O)C[CH]Cl	3.857
C-H	O=[C]CCC(Cl)CC(=O)O + hydrogen atom ([H])	3.889
C-H	O=C[CH]CC(Cl)CC(=O)O + hydrogen atom ([H])	3.934
C-C	[CH2]C(Cl)CCC=O + O=[C]O	3.969
C-H	O=CCCC(Cl)[CH]C(=O)O + hydrogen atom ([H])	4.178
C-H	O=CCC[C](Cl)CC(=O)O + hydrogen atom ([H])	4.217
C-H	O=CC[CH]C(Cl)CC(=O)O + hydrogen atom ([H])	4.327
C-O	O=[C]CC(Cl)CCC=O + hydroxyl radical ([OH])	4.757
O-H	[O]C(=O)CC(Cl)CCC=O + hydrogen atom ([H])	4.796

**COC(Oc1ccc(NO)nn1)c1cnns1**

bond	radicals formed	enthalpy of homolysis (eV)
N-O	COC(Oc1ccc([NH])nn1)c1cnns1 + hydroxyl radical ([OH])	2.288
C-O	CO[CH]c1cnns1 + [O]c1ccc(NO)nn1	2.555
O-H	COC(Oc1ccc(N[O])nn1)c1cnns1 + hydrogen atom ([H])	3.158
N-H	COC(Oc1ccc([N]O)nn1)c1cnns1 + hydrogen atom ([H])	3.313
C-O	methoxy radical (C[O]) + ONc1ccc(O[CH]c2cnns2)nn1	3.332
C-N	COC(Oc1cc[c]nn1)c1cnns1 + [NH]O	3.706
C-O	methyl radical ([CH3]) + [O]C(Oc1ccc(NO)nn1)c1cnns1	3.745
C-H	CO[C](Oc1ccc(NO)nn1)c1cnns1 + hydrogen atom ([H])	3.780
C-H	[CH2]OC(Oc1ccc(NO)nn1)c1cnns1 + hydrogen atom ([H])	4.277
C-O	COC([O])c1cnns1 + ONc1cc[c]nn1	4.548
C-C	CO[CH]Oc1ccc(NO)nn1 + [c]1cnns1	4.667
C-H	COC(Oc1c[c]c(NO)nn1)c1cnns1 + hydrogen atom ([H])	4.900
C-H	COC(Oc1[c]cc(NO)nn1)c1cnns1 + hydrogen atom ([H])	4.930
C-H	COC(Oc1ccc(NO)nn1)c1[c]nns1 + hydrogen atom ([H])	5.078

**OC(CF)CCl**

bond	radicals formed	enthalpy of homolysis (eV)
C-Cl	[CH2]C(O)CF + chlorine atom ([Cl])	3.678
C-C	O[CH]CF + [CH2]Cl	3.697
C-C	O[CH]CCl + [CH2]F	3.777
C-H	O[C](CF)CCl + hydrogen atom ([H])	4.026
C-O	hydroxyl radical ([OH]) + FC[CH]CCl	4.145
C-H	OC([CH]Cl)CF + hydrogen atom ([H])	4.309
C-H	OC([CH]F)CCl + hydrogen atom ([H])	4.382
O-H	[O]C(CF)CCl + hydrogen atom ([H])	4.722
C-F	[CH2]C(O)CCl + fluorine atom ([F])	4.875

**CC(=O)COC(=O)OCc1ccc(C)cc1**

bond	radicals formed	enthalpy of homolysis (eV)
C-O	CC(=O)COC([O])=O + [CH2]c1ccc(C)cc1	3.420
C-C	acetyl radical (C[C]=O) + [CH2]OC(=O)OCc1ccc(C)cc1	3.581
C-O	[CH2]C(C)=O + Cc1ccc(COC([O])=O)cc1	3.586
C-C	methyl radical ([CH3]) + Cc1ccc(COC(=O)OC[C]=O)cc1	3.739
C-H	[CH2]c1ccc(COC(=O)OCC(C)=O)cc1 + hydrogen atom ([H])	3.882
C-H	CC(=O)COC(=O)O[CH]c1ccc(C)cc1 + hydrogen atom ([H])	3.952
C-H	CC(=O)[CH]OC(=O)OCc1ccc(C)cc1 + hydrogen atom ([H])	3.985
C-H	[CH2]C(=O)COC(=O)OCc1ccc(C)cc1 + hydrogen atom ([H])	4.206
C-O	CC(=O)C[O] + Cc1ccc(CO[C]=O)cc1	4.403
C-C	CC(=O)COC(=O)OCc1cc[c]cc1 + methyl radical ([CH3])	4.492
C-C	[CH2]OC(=O)OCC(C)=O + Cc1cc[c]cc1	4.503
C-O	CC(=O)CO[C]=O + Cc1ccc(C[O])cc1	4.535
C-H	CC(=O)COC(=O)OCc1c[c]c(C)cc1 + hydrogen atom ([H])	4.887
C-H	CC(=O)COC(=O)OCc1[c]cc(C)cc1 + hydrogen atom ([H])	4.926

**O=C(Cc1ccco1)OO**

bond	radicals formed	enthalpy of homolysis (eV)
O-O	[O]C(=O)Cc1ccco1 + hydroxyl radical ([OH])	1.968
C-H	O=C([CH]c1ccco1)OO + hydrogen atom ([H])	3.403
C-O	O=[C]Cc1ccco1 + [O]O	3.568
O-H	[O]OC(=O)Cc1ccco1 + hydrogen atom ([H])	4.188
C-C	[CH2]C(=O)OO + [c]1ccco1	4.615
C-H	O=C(Cc1c[c]co1)OO + hydrogen atom ([H])	5.213
C-H	O=C(Cc1cc[c]o1)OO + hydrogen atom ([H])	5.214
C-H	O=C(Cc1[c]cco1)OO + hydrogen atom ([H])	5.214